## Tautomers (calculated, isolated molecules, 298.15 K, ±0.016 eV)

| tautomer A | tautomer B | ΔH (A to B) (eV) | ΔG (A to B) (eV) | B at equilibrium (%) |
| --- | --- | --- | --- | --- |
| CCc1noc(O)n1 | CC=C1NOC(=O)N1 | 0.626 | 0.599 | <1 |
| CCc1noc(O)n1 | CCc1noc(=O)[nH]1 | -0.341 | -0.347 | >99 |
| CCc1noc(O)n1 | CC=C1N=C(O)ON1 | 1.192 | 1.183 | <1 |
| CCc1noc(O)n1 | CCc1nc(=O)o[nH]1 | 0.187 | 0.181 | <1 |